Computed conformers of COc1ccc([C@@H]2CC[C@@H](SC)C2=O)cc1 (isolated molecules, atoms numbered as in the SMILES, hydrogens last, machine-learned potential, ±0.004 eV):

conformer: shape, energy above the lowest (eV)
- 1: C1-O2-C3-C4 180°; C5-C6-C7-C8 -172°; C9-C10-S11-C12 -180°, 0.000
- 2: C1-O2-C3-C4 178°; C5-C6-C7-C8 11°; C9-C10-S11-C12 179°, 0.000
- 3: C1-O2-C3-C4 179°; C5-C6-C7-C8 81°; C9-C10-S11-C12 -180°, 0.033
- 4: C1-O2-C3-C4 -179°; C5-C6-C7-C8 -176°; C9-C10-S11-C12 -171°, 0.043
- 5: C1-O2-C3-C4 -1°; C5-C6-C7-C8 178°; C9-C10-S11-C12 73°, 0.087